A relaxed molecule: computed positions (Å); atoms in the order of the SMILES, hydrogens last

O=C(CS)OP(=O)(O)O

atom x y z
O1 1.143 0.104 -1.341
C2 0.014 0.116 -0.920
C3 -1.205 -0.228 -1.720
S4 -1.914 -1.808 -1.183
O5 -0.310 0.455 0.351
P6 0.805 0.674 1.525
O7 0.197 1.279 2.686
O8 1.389 -0.778 1.720
O9 1.955 1.458 0.833
H10 -0.913 -0.353 -2.757
H11 -1.944 0.565 -1.634
H12 -2.375 -1.362 -0.010
H13 1.016 -1.208 2.495
H14 2.142 1.087 -0.046